## Enthalpies of isomers, computed (isolated molecules, 298.15 K)

### C20H23N3 (±4 kJ/mol)

| isomer | relative enthalpy (kJ/mol) |
| --- | --- |
| C(=N\c1cccc2c1CCCCC2)/c1cnc2c(c1)NCCC2 | 0 |
| C#C[C@@H]1CCC[C@H]1[C@](C)(C=C)c1cccc2c(NN)ccnc12 | 297 |

### C3H6BN3O3S (±2 kJ/mol)

| isomer | relative enthalpy (kJ/mol) |
| --- | --- |
| OB(O)OCCc1nnsn1 | 0 |
| OB(O)CCOc1nnns1 | 193 |

### C16H22BN5O2 (±1.4 kJ/mol)

| isomer | relative enthalpy (kJ/mol) |
| --- | --- |
| C=C[C@@H]1C[C@@H]2[C@H](C=C)[C@@H](C#N)N[C@]2([C@H](CB(O)O)n2cnnc2)C1 | 0 |
| C=C[C@@H]1C[C@H]2[C@@H](C=C)[C@@H](C#N)N[C@]2([C@@H](CB(O)O)n2cnnc2)C1 | 82 |

### C13H19N3O4S3 (±1.4 kJ/mol)

| isomer | relative enthalpy (kJ/mol) |
| --- | --- |
| O=C[C@@H]1N[C@H]2CS[C@@H](C(=O)N[C@H]3CCOC3)C[C@]2(/C(S)=N/O)S1 | 0 |
| O=C[C@@H]1N[C@@H]2CS[C@@H](C(=O)N[C@@H]3CCOC3)C[C@@]2(/C(S)=N/O)S1 | 14 |
| O=C[C@@H]1N[C@@H]2CS[C@H](C(=O)N[C@@H]3CCOC3)C[C@@]2(/C(S)=N\O)S1 | 45 |
| O=C[C@@H]1N[C@@H]2CS[C@@H](C(=O)N[C@@H]3CCOC3)C[C@@]2(/C(S)=N\O)S1 | 51 |